Computed geometry (gas phase, Å, at the energy minimum)

CCC(=O)/C=C/CBr, C6H9BrO:

Rotational constants (GHz): 3.798, 0.415, 0.392

17
CCC(=O)/C=C/CBr C6H9BrO
H -0.014 -1.625 -0.129
C 1.175 0.074 0.250
H 2.150 0.458 0.525
C -1.264 0.700 -0.332
Br 1.546 -3.386 1.882
C 2.028 -2.246 0.368
H 2.979 -1.790 0.619
C 0.963 -1.241 0.138
H -1.224 0.092 -1.238
C -2.193 1.886 -0.515
H 2.144 -2.929 -0.468
H -1.843 2.531 -1.317
C 0.148 1.118 0.015
O 0.463 2.289 0.108
H -2.236 2.486 0.391
H -1.624 0.037 0.458
H -3.198 1.545 -0.754

CN(C)[C@@H]1C[C@@]2(C(F)(F)F)OCCC[C@]2(NN)[C@H]1CCO, C13H24F3N3O2:

Rotational constants (GHz): 0.446, 0.291, 0.228

45
CN(C)[C@@H]1C[C@@]2(C(F)(F)F)OCCC[C@]2(NN)[C@H]1CCO C13H24F3N3O2
H -1.943 -0.834 -2.787
H -3.737 -0.745 -0.938
H -3.434 -1.722 0.513
H -0.530 -1.858 -2.467
H -0.099 1.952 1.719
C 1.358 3.395 -0.033
O 0.039 2.827 -0.166
F -0.155 2.332 -2.750
H -1.965 1.399 0.150
H -3.729 -2.512 -1.041
H -0.688 -3.284 -0.653
F 1.843 1.771 -2.208
H -2.120 -2.587 -2.662
H 1.745 3.630 -1.021
N 0.941 0.690 2.904
H 0.706 -1.470 2.136
C -1.142 -0.633 -0.062
N 0.147 0.971 1.750
C -1.588 -1.727 -2.258
H -0.938 -3.061 1.446
H -1.838 0.890 -1.525
H 0.578 -3.911 1.719
C 2.356 2.533 0.754
H 1.192 4.335 0.489
C 0.825 -1.868 1.129
H 2.203 2.715 1.818
H 1.433 1.518 3.223
F 0.395 0.262 -2.631
H 2.790 0.486 1.296
C 2.281 1.016 0.493
C 0.046 1.473 -0.573
H -1.563 -0.695 0.940
C -1.353 0.838 -0.552
C 0.815 0.618 0.465
C 0.388 -0.818 0.104
O 0.039 -3.763 -0.227
H 3.357 2.903 0.527
C -3.256 -1.658 -0.560
H 0.304 0.416 3.639
C 0.081 -3.194 1.067
C 0.552 1.449 -2.039
H 0.826 -1.086 -0.859
H 2.770 0.747 -0.439
H 1.893 -2.054 0.990
N -1.825 -1.687 -0.822

CN(C)[C@@H]1C[C@]2(C(F)(F)F)OCCC[C@@]2(NN)[C@H]1CCO, C13H24F3N3O2:

Rotational constants (GHz): 0.442, 0.278, 0.252

45
CN(C)[C@@H]1C[C@]2(C(F)(F)F)OCCC[C@@]2(NN)[C@H]1CCO C13H24F3N3O2
H -2.888 -0.197 -2.011
H -0.100 0.947 2.011
C -2.024 -0.019 -2.660
C 1.856 -1.516 -0.698
H -1.861 1.798 -2.028
H -3.647 1.567 0.483
F -1.784 -2.089 0.513
H -1.043 -1.682 -1.740
H 1.776 -3.195 1.797
H 2.390 -1.093 -1.549
H 3.426 0.793 -0.719
H -2.248 -0.481 -3.620
C -0.687 0.160 1.547
O 1.258 -1.222 2.172
N 1.724 0.698 0.387
N 2.516 1.241 -0.664
H 2.668 2.218 -0.456
C -0.636 2.983 0.299
H -2.703 2.204 1.846
F -0.029 -3.305 0.452
H 1.293 -2.366 -1.070
H 0.265 2.781 -0.271
C 0.934 -0.463 -0.097
N -1.658 1.992 -0.003
F -0.857 -2.713 2.341
H 3.622 -1.171 0.496
C 2.229 -2.205 1.764
O -1.867 1.365 -2.899
H 3.381 -2.851 0.088
C 2.856 -1.944 0.391
C -1.244 0.595 0.159
H -1.472 -0.147 2.236
H 0.214 1.054 -1.379
C -0.202 0.163 -0.913
H -0.012 -0.760 -2.828
H -1.017 3.965 0.019
H -0.371 3.010 1.364
H -2.157 0.029 -0.009
H -3.209 3.279 0.533
C 0.263 -0.988 1.195
C -2.864 2.272 0.761
H 2.993 -2.166 2.537
H 2.293 0.412 1.172
C -0.779 -0.671 -2.056
C -0.600 -2.281 1.105

O=C(O)C/C=C\c1ccc(F)cc1, C10H9FO2:

Rotational constants (GHz): 1.864, 0.383, 0.328

22
O=C(O)C/C=C\c1ccc(F)cc1 C10H9FO2
C 0.898 1.394 1.835
C 0.756 -0.604 0.466
C 0.422 -1.310 -0.781
C -1.775 -0.168 -1.333
H 0.165 1.371 -0.169
H 1.506 -2.392 1.388
C 0.560 0.770 0.638
H 0.757 2.455 1.975
C -1.657 1.028 -2.242
H -1.783 0.187 -0.307
C 1.330 -1.332 1.514
H -2.718 -0.669 -1.552
H -1.891 1.534 -4.023
C 1.439 0.632 2.853
O -1.252 2.115 -1.923
F 1.767 1.230 4.010
H -0.725 -1.738 -2.463
H 1.113 -2.097 -1.064
C 1.667 -0.726 2.716
O -2.037 0.734 -3.501
H 2.101 -1.283 3.533
C -0.643 -1.128 -1.572